Bond strengths, computed (isolated molecules, 298.15 K, ±0.018 eV)

C=CC(Cl)Cl

| bond | radicals formed | bond dissociation enthalpy (eV) |
| --- | --- | --- |
| C-Cl | C=C[CH]Cl + chlorine atom, [Cl] | 2.828 |
| C-H | C=C[C](Cl)Cl + hydrogen atom, [H] | 3.600 |
| C-C | vinyl radical, [CH]=C + Cl[CH]Cl | 4.206 |
| C-H | C=[C]C(Cl)Cl + hydrogen atom, [H] | 4.780 |
| C-H | [CH]=CC(Cl)Cl + hydrogen atom, [H] | 4.855 |

C=CCC(Cl)Cl

| bond | radicals formed | bond dissociation enthalpy (eV) |
| --- | --- | --- |
| C-C | allyl radical, [CH2]C=C + Cl[CH]Cl | 3.169 |
| C-Cl | C=CC[CH]Cl + chlorine atom, [Cl] | 3.474 |
| C-H | C=C[CH]C(Cl)Cl + hydrogen atom, [H] | 3.785 |
| C-H | C=CC[C](Cl)Cl + hydrogen atom, [H] | 4.129 |
| C-C | vinyl radical, [CH]=C + [CH2]C(Cl)Cl | 4.392 |
| C-H | C=[C]CC(Cl)Cl + hydrogen atom, [H] | 4.728 |
| C-H | [CH]=CCC(Cl)Cl + hydrogen atom, [H] | 4.826 |

CC(=O)C(Cl)Cl

| bond | radicals formed | bond dissociation enthalpy (eV) |
| --- | --- | --- |
| C-Cl | CC(=O)[CH]Cl + chlorine atom, [Cl] | 3.021 |
| C-C | acetyl radical, C[C]=O + Cl[CH]Cl | 3.335 |
| C-H | CC(=O)[C](Cl)Cl + hydrogen atom, [H] | 3.784 |
| C-C | methyl radical, [CH3] + O=[C]C(Cl)Cl | 3.838 |
| C-H | [CH2]C(=O)C(Cl)Cl + hydrogen atom, [H] | 4.168 |

CC(=O)NC(Cl)Cl

| bond | radicals formed | bond dissociation enthalpy (eV) |
| --- | --- | --- |
| C-Cl | CC(=O)N[CH]Cl + chlorine atom, [Cl] | 3.276 |
| C-C | methyl radical, [CH3] + O=[C]NC(Cl)Cl | 3.920 |
| C-N | CC([NH])=O + Cl[CH]Cl | 3.990 |
| C-N | acetyl radical, C[C]=O + [NH]C(Cl)Cl | 4.132 |
| C-H | CC(=O)N[C](Cl)Cl + hydrogen atom, [H] | 4.151 |
| C-H | [CH2]C(=O)NC(Cl)Cl + hydrogen atom, [H] | 4.273 |
| N-H | CC(=O)[N]C(Cl)Cl + hydrogen atom, [H] | 4.767 |

CC(=O)OC(Cl)Cl

| bond | radicals formed | bond dissociation enthalpy (eV) |
| --- | --- | --- |
| C-Cl | CC(=O)O[CH]Cl + chlorine atom, [Cl] | 3.413 |
| C-O | CC([O])=O + Cl[CH]Cl | 3.598 |
| C-C | methyl radical, [CH3] + O=[C]OC(Cl)Cl | 4.151 |
| C-H | CC(=O)O[C](Cl)Cl + hydrogen atom, [H] | 4.236 |
| C-O | acetyl radical, C[C]=O + [O]C(Cl)Cl | 4.253 |
| C-H | [CH2]C(=O)OC(Cl)Cl + hydrogen atom, [H] | 4.277 |

CC(C)(C)C(Cl)Cl

| bond | radicals formed | bond dissociation enthalpy (eV) |
| --- | --- | --- |
| C-Cl | CC(C)(C)[CH]Cl + chlorine atom, [Cl] | 3.464 |
| C-C | tert-butyl radical, C[C](C)C + Cl[CH]Cl | 3.697 |
| C-C | methyl radical, [CH3] + C[C](C)C(Cl)Cl | 3.732 |
| C-H | CC(C)(C)[C](Cl)Cl + hydrogen atom, [H] | 4.128 |
| C-H | [CH2]C(C)(C)C(Cl)Cl + hydrogen atom, [H] | 4.458 |

CC(C)C(Cl)Cl

| bond | radicals formed | bond dissociation enthalpy (eV) |
| --- | --- | --- |
| C-Cl | CC(C)[CH]Cl + chlorine atom, [Cl] | 3.478 |
| C-C | isopropyl radical, C[CH]C + Cl[CH]Cl | 3.761 |
| C-C | methyl radical, [CH3] + C[CH]C(Cl)Cl | 3.841 |
| C-H | CC(C)[C](Cl)Cl + hydrogen atom, [H] | 4.119 |
| C-H | C[C](C)C(Cl)Cl + hydrogen atom, [H] | 4.165 |
| C-H | [CH2]C(C)C(Cl)Cl + hydrogen atom, [H] | 4.441 |

CN(C)C(Cl)Cl

| bond | radicals formed | bond dissociation enthalpy (eV) |
| --- | --- | --- |
| C-Cl | CN(C)[CH]Cl + chlorine atom, [Cl] | 3.370 |
| C-N | C[N]C + Cl[CH]Cl | 3.539 |
| C-N | methyl radical, [CH3] + C[N]C(Cl)Cl | 3.611 |
| C-H | CN(C)[C](Cl)Cl + hydrogen atom, [H] | 4.135 |
| C-H | [CH2]N(C)C(Cl)Cl + hydrogen atom, [H] | 4.140 |